**Reaction energies, computed (isolated molecules, 298.15 K, machine-learned potential, ±3 kJ/mol)**

reaction: ΔH (kJ/mol) | ΔG (kJ/mol)
- C=CCC(=O)OCC(=O)O + CN (methylamine) ⇌ C=CCC(=O)OCC(=O)NC + O (water): -33 | -32
- C=CCC(=O)OCC(=O)OC + ClCl (chlorine) ⇌ C=CC(Cl)C(=O)OCC(=O)OC + Cl (hydrogen chloride): -102 | -98
- C=CCC(=O)OCC(C)(C)C + Cl (hydrogen chloride) ⇌ CC(C)(C)COC(=O)CCCCl: -70 | -21
- C=CCC(=O)OCC(C)=O + O (water) ⇌ C=CCC(=O)O + CC(=O)CO: 4 | -4